Calculated positions (Å), relaxed positions (Å), forces (eV/Å, ±0.009) and work on the way back, half of force times distance (eV), distorted molecules. Atoms in the order of the SMILES, hydrogens last

## CON(OC(F)(F)F)C(=O)O

atom x y z x0 y0 z0 Fx Fy Fz work
C1 1.779 0.344 0.669 1.855 0.488 0.560 1.614 4.477 -3.879 0.595
O2 0.517 0.163 1.194 0.601 0.115 1.147 0.804 -0.755 0.035 0.051
N3 -0.310 -0.298 0.090 -0.264 -0.362 0.161 0.999 -2.250 3.357 0.214
O4 -1.074 0.737 -0.157 -1.082 0.721 -0.242 -2.241 3.078 -3.538 0.135
C5 -0.964 0.993 -1.686 -0.989 0.895 -1.598 -5.507 -0.615 4.911 0.315
F6 -1.970 1.934 -1.968 -1.785 1.903 -1.885 3.441 -0.963 0.635 0.360
F7 -1.344 -0.076 -2.238 -1.360 -0.172 -2.276 -1.059 -2.140 -1.757 0.145
F8 0.243 1.129 -1.880 0.250 1.203 -1.977 3.409 2.711 -1.946 0.207
C9 -1.148 -1.308 0.813 -1.145 -1.368 0.749 -2.793 0.274 -2.751 0.076
O10 -2.281 -1.467 0.386 -2.207 -1.605 0.280 1.820 0.189 0.898 0.007
O11 -0.618 -2.103 1.689 -0.576 -2.024 1.751 4.315 0.974 3.597 0.241
H12 2.173 -0.431 -0.036 2.245 -0.332 -0.036 -0.327 0.089 1.385 -0.007
H13 2.492 0.848 1.361 2.504 0.697 1.404 -0.660 -1.243 0.011 0.090
H14 1.718 1.338 -0.195 1.735 1.378 -0.049 0.095 -2.539 2.309 0.119
H15 0.270 -1.679 2.297 0.219 -1.537 2.011 -3.911 -1.287 -3.269 0.476

Sum of the work: 3.021 eV. Energy above the relaxed shape: 3.289 eV

## OCC[C@H](CCl)c1ccccc1

atom x y z x0 y0 z0 Fx Fy Fz work
O1 0.811 -0.445 -2.906 0.821 -0.444 -2.933 2.535 0.259 -0.307 0.017
C2 0.736 0.784 -2.137 0.658 0.778 -2.222 -8.135 0.280 -8.909 0.695
C3 -0.758 0.770 -1.664 -0.738 0.781 -1.639 1.597 0.150 1.881 0.040
C4 -0.955 -0.408 -0.574 -0.968 -0.368 -0.650 -1.074 0.689 -3.576 0.157
C5 -2.417 -0.297 -0.218 -2.434 -0.382 -0.249 0.548 -6.525 -4.129 0.337
Cl6 -2.862 -1.808 0.775 -2.836 -1.801 0.756 -0.007 0.828 -0.295 0.006
C7 -0.048 -0.238 0.539 -0.049 -0.271 0.544 1.196 -1.128 1.293 0.021
C8 0.921 -1.265 0.797 0.891 -1.266 0.796 -1.037 1.337 0.549 0.015
C9 1.735 -1.199 1.913 1.749 -1.177 1.889 1.483 -2.106 -1.634 0.007
C10 1.661 -0.099 2.689 1.676 -0.085 2.745 1.849 2.139 4.686 0.160
C11 0.778 0.945 2.543 0.741 0.916 2.503 -2.461 -1.440 -3.496 0.136
C12 -0.187 0.835 1.388 -0.113 0.822 1.410 5.204 -1.933 3.441 0.243
H13 1.747 -0.482 -3.268 1.716 -0.484 -3.270 -1.836 -0.116 0.622 0.028
H14 0.778 1.653 -2.927 0.776 1.632 -2.893 0.498 -1.221 1.792 0.043
H15 1.353 0.803 -1.439 1.399 0.860 -1.423 5.512 0.458 6.146 0.189
H16 -0.910 1.738 -1.138 -0.907 1.741 -1.142 -0.156 -0.468 -0.228 0.000
H17 -1.485 0.712 -2.477 -1.456 0.704 -2.457 0.407 -0.206 -0.049 0.006
H18 -0.792 -1.366 -1.146 -0.755 -1.303 -1.170 -0.083 0.905 0.805 0.017
H19 -3.007 -0.442 -1.193 -3.072 -0.433 -1.128 0.565 0.641 1.749 0.041
H20 -2.637 0.470 0.334 -2.700 0.497 0.334 -1.508 4.386 2.916 0.107
H21 0.903 -2.097 0.147 0.947 -2.118 0.132 0.216 -0.765 -0.595 0.017
H22 2.563 -1.958 2.093 2.471 -1.962 2.070 -1.458 0.928 -0.210 0.068
H23 2.347 -0.012 3.650 2.340 -0.015 3.596 -1.256 -0.351 -2.148 0.063
H24 0.721 1.741 3.238 0.675 1.767 3.166 -0.008 0.625 0.387 -0.006
H25 -0.806 1.607 1.261 -0.836 1.609 1.237 -2.590 2.631 -0.690 0.050

Sum of the work: 2.456 eV. Energy above the relaxed shape: 2.371 eV

## CSc1cnc[nH]1

atom x y z x0 y0 z0 Fx Fy Fz work
C1 1.047 0.760 -2.014 1.014 0.771 -2.027 -1.601 -0.419 -0.508 0.027
S2 1.663 -0.002 -0.556 1.699 0.008 -0.552 1.452 -0.451 0.490 0.025
C3 0.228 -0.215 0.375 0.220 -0.186 0.347 -0.549 0.848 -2.011 0.043
C4 -1.073 0.119 0.069 -1.094 0.119 0.098 -0.296 -0.456 1.582 0.026
N5 -1.876 -0.238 1.175 -1.884 -0.254 1.167 0.591 0.247 -0.825 -0.001
C6 -1.043 -0.753 2.029 -1.064 -0.774 2.041 -0.702 -0.808 1.515 0.025
N7 0.247 -0.788 1.596 0.227 -0.758 1.597 -0.642 0.353 -0.227 0.012
H8 0.562 1.691 -1.781 0.553 1.725 -1.783 -0.067 0.508 0.086 0.009
H9 0.287 0.113 -2.487 0.290 0.110 -2.496 0.373 0.187 0.124 0.000
H10 1.837 0.922 -2.719 1.849 0.933 -2.703 0.564 0.012 -0.109 0.003
H11 -1.526 0.599 -0.777 -1.515 0.582 -0.776 0.269 -0.020 -0.123 0.002
H12 -1.330 -1.176 2.997 -1.333 -1.174 3.002 0.205 0.283 -0.505 -0.001
H13 1.065 -1.113 2.049 1.034 -1.103 2.083 0.402 -0.280 0.511 0.001

Sum of the work: 0.169 eV. Energy above the relaxed shape: 0.170 eV